Reaction thermochemistry, computed (isolated molecules, 298.15 K, machine-learned potential, ±3 kJ/mol)

{"reaction": "CCCOC(=O)c1cccc(C(F)(F)F)c1 + nitric acid, O[N+](=O)[O-] -> CCCOC(=O)c1cc([N+](=O)[O-])cc(C(F)(F)F)c1 + water, O", "delta_h_kj_per_mol": -115}
{"reaction": "CC(=O)NCC(=O)C=CCN(C)C + methane, C -> ethane, CC + CN(C)CC=CC(=O)CNC=O", "delta_h_kj_per_mol": 38}
{"reaction": "CC(=O)CC(=O)C(=O)CCCl + water, O -> CC(=O)CC(=O)C(O)(O)CCCl", "delta_h_kj_per_mol": -39}
{"reaction": "COc1cncnc1 + nitric acid, O[N+](=O)[O-] -> COc1cnc([N+](=O)[O-])nc1 + water, O", "delta_h_kj_per_mol": -104}
{"reaction": "CC(C)CC(=O)NCC(N)=O + water, O -> CC(C)CC(=O)O + NCC(N)=O", "delta_h_kj_per_mol": 27}
{"reaction": "C=COCC=CS(C)(=O)=O + hydrogen, [H][H] -> CCOCC=CS(C)(=O)=O", "delta_h_kj_per_mol": -110}
{"reaction": "COc1cccc(CO)c1 + chlorine, ClCl -> COc1cc(Cl)cc(CO)c1 + hydrogen chloride, Cl", "delta_h_kj_per_mol": -123}
{"reaction": "C#CN1CCC(Br)CC1 + ammonia, N -> C#CN1CCC(N)CC1 + hydrogen bromide, Br", "delta_h_kj_per_mol": 20}